Bonds broken and formed (computed, gas phase, 298.15 K, bond dissociation enthalpies in kcal/mol, ±0.4 kcal/mol)

N#CC=[N+]=[N-] + [H][H] → C#N + C=[N+]=[N-]; broken C-C in N#CC=[N+]=[N-] 116.5, H-H in [H][H] 104.1; formed C-H in C#N 126.3, C-H in C=[N+]=[N-] 98.3; ΔH 220.6 - 224.6 = -4.0 kcal/mol

N#Cc1ccc(C=[N+]=[N-])cc1 + C → CC#N + [N-]=[N+]=Cc1ccccc1; broken C-C in N#Cc1ccc(C=[N+]=[N-])cc1 134.9, C-H in C 104.7; formed C-C in CC#N 122.3, C-H in [N-]=[N+]=Cc1ccccc1 113.4; ΔH 239.6 - 235.7 = 3.9 kcal/mol

[N-]=[N+]=CC(=O)O + Cl → [N-]=[N+]=CCl + O=CO; broken C-C in [N-]=[N+]=CC(=O)O 95.1, Cl-H in Cl 103.0; formed C-Cl in [N-]=[N+]=CCl 73.4, C-H in O=CO 98.4; ΔH 198.1 - 171.8 = 26.3 kcal/mol

[N-]=[N+]=CC=O + OO → [N-]=[N+]=CC(=O)O + O; broken C-H in [N-]=[N+]=CC=O 88.6, O-O in OO 50.1; formed C-O in [N-]=[N+]=CC(=O)O 106.4, H-O in O 118.6; ΔH 138.7 - 225.0 = -86.3 kcal/mol

[N-]=[N+]=CCC(=O)O + ClCl → Cl + [N-]=[N+]=CC(Cl)C(=O)O; broken H-C in [N-]=[N+]=CCC(=O)O 74.5, Cl-Cl in ClCl 57.8; formed H-Cl in Cl 103.0, C-Cl in [N-]=[N+]=CC(Cl)C(=O)O 55.6; ΔH 132.3 - 158.6 = -26.3 kcal/mol

[N-]=[N+]=CCCO + N → [N-]=[N+]=CCCN + O; broken C-O in [N-]=[N+]=CCCO 95.3, N-H in N 107.2; formed C-N in [N-]=[N+]=CCCN 86.6, O-H in O 118.6; ΔH 202.5 - 205.2 = -2.7 kcal/mol

[N-]=[N+]=CCCl + Cl → ClCCl + C=[N+]=[N-]; broken C-C in [N-]=[N+]=CCCl 85.1, Cl-H in Cl 103.0; formed C-Cl in ClCCl 78.8, C-H in C=[N+]=[N-] 98.3; ΔH 188.1 - 177.1 = 11.0 kcal/mol

[N-]=[N+]=CCN + BrBr → [N-]=[N+]=CCBr + NBr; broken C-N in [N-]=[N+]=CCN 67.8, Br-Br in BrBr 46.0; formed C-Br in [N-]=[N+]=CCBr 53.5, N-Br in NBr 52.1; ΔH 113.8 - 105.6 = 8.2 kcal/mol